**Computed conformers (gas phase, atoms numbered as in the SMILES, hydrogens last, ±0.004 eV)**

**C=CCC[C@@H](C=O)CCO**

conformer: shape | energy above the lowest (eV)
- 1: C1-C2-C3-C4 120°; C2-C3-C4-C5 -62°; C3-C4-C5-C6 169°; C4-C5-C6-O7 129°; C4-C5-C8-C9 -45°; hydrogen bond O10-H···O7 2.09 Å | 0.000
- 2: C1-C2-C3-C4 113°; C2-C3-C4-C5 -68°; C3-C4-C5-C6 73°; C4-C5-C6-O7 -153°; C4-C5-C8-C9 -176°; hydrogen bond O10-H···O7 2.16 Å | 0.033
- 3: C1-C2-C3-C4 119°; C2-C3-C4-C5 179°; C3-C4-C5-C6 164°; C4-C5-C6-O7 117°; C4-C5-C8-C9 167° | 0.062
- 4: C1-C2-C3-C4 119°; C2-C3-C4-C5 178°; C3-C4-C5-C6 66°; C4-C5-C6-O7 -104°; C4-C5-C8-C9 178° | 0.073
- 5: C1-C2-C3-C4 117°; C2-C3-C4-C5 174°; C3-C4-C5-C6 -73°; C4-C5-C6-O7 -5°; C4-C5-C8-C9 59° | 0.075

**C=CCC[C@@H](C=O)NC(C)=O**

- 1: C1-C2-C3-C4 -120°; C2-C3-C4-C5 -177°; C3-C4-C5-C6 -64°; C4-C5-C6-O7 123°; C4-C5-N8-C9 76° | 0.000
- 2: C1-C2-C3-C4 -117°; C2-C3-C4-C5 73°; C3-C4-C5-C6 -67°; C4-C5-C6-O7 134°; C4-C5-N8-C9 76° | 0.014
- 3: C1-C2-C3-C4 1°; C2-C3-C4-C5 -179°; C3-C4-C5-C6 -62°; C4-C5-C6-O7 124°; C4-C5-N8-C9 79° | 0.017
- 4: C1-C2-C3-C4 -126°; C2-C3-C4-C5 55°; C3-C4-C5-C6 64°; C4-C5-C6-O7 118°; C4-C5-N8-C9 78° | 0.021
- 5: C1-C2-C3-C4 129°; C2-C3-C4-C5 -67°; C3-C4-C5-C6 -57°; C4-C5-C6-O7 121°; C4-C5-N8-C9 72° | 0.035